# Bond lengths and angles, calculated (gas phase, atoms numbered as in the SMILES, hydrogens last)

## C[C@@H]1CC[C@@H]2[C@H]([C@H](C)CC[C@@H]2OC(F)(F)F)[C@H](Sc2ccc[nH]2)C1

{"bond": "C1-C2", "length_angstrom": 1.526}
{"bond": "C2-C3", "length_angstrom": 1.531}
{"bond": "C3-C4", "length_angstrom": 1.527}
{"bond": "C4-C5", "length_angstrom": 1.532}
{"bond": "C5-C6", "length_angstrom": 1.554}
{"bond": "C6-C7", "length_angstrom": 1.533}
{"bond": "C7-C8", "length_angstrom": 1.524}
{"bond": "C7-C9", "length_angstrom": 1.535}
{"bond": "C9-C10", "length_angstrom": 1.540}
{"bond": "C10-C11", "length_angstrom": 1.514}
{"bond": "C11-O12", "length_angstrom": 1.454}
{"bond": "O12-C13", "length_angstrom": 1.331}
{"bond": "C13-F14", "length_angstrom": 1.343}
{"bond": "C13-F15", "length_angstrom": 1.340}
{"bond": "C13-F16", "length_angstrom": 1.324}
{"bond": "C6-C17", "length_angstrom": 1.535}
{"bond": "C17-S18", "length_angstrom": 1.837}
{"bond": "S18-C19", "length_angstrom": 1.739}
{"bond": "C19:C20", "length_angstrom": 1.381}
{"bond": "C20:C21", "length_angstrom": 1.416}
{"bond": "C21:C22", "length_angstrom": 1.376}
{"bond": "C22:N23", "length_angstrom": 1.365}
{"bond": "C17-C24", "length_angstrom": 1.529}
{"bond": "C24-C2", "length_angstrom": 1.536}
{"bond": "C11-C5", "length_angstrom": 1.527}
{"bond": "N23:C19", "length_angstrom": 1.376}
{"bond": "C1-H25", "length_angstrom": 1.092}
{"bond": "C1-H26", "length_angstrom": 1.090}
{"bond": "C1-H27", "length_angstrom": 1.090}
{"bond": "C2-H28", "length_angstrom": 1.096}
{"bond": "C3-H29", "length_angstrom": 1.093}
{"bond": "C3-H30", "length_angstrom": 1.096}
{"bond": "C4-H31", "length_angstrom": 1.094}
{"bond": "C4-H32", "length_angstrom": 1.090}
{"bond": "C5-H33", "length_angstrom": 1.093}
{"bond": "C6-H34", "length_angstrom": 1.099}
{"bond": "C7-H35", "length_angstrom": 1.093}
{"bond": "C8-H36", "length_angstrom": 1.088}
{"bond": "C8-H37", "length_angstrom": 1.093}
{"bond": "C8-H38", "length_angstrom": 1.090}
{"bond": "C9-H39", "length_angstrom": 1.093}
{"bond": "C9-H40", "length_angstrom": 1.091}
{"bond": "C10-H41", "length_angstrom": 1.090}
{"bond": "C10-H42", "length_angstrom": 1.088}
{"bond": "C11-H43", "length_angstrom": 1.090}
{"bond": "C17-H44", "length_angstrom": 1.094}
{"bond": "C20-H45", "length_angstrom": 1.077}
{"bond": "C21-H46", "length_angstrom": 1.075}
{"bond": "C22-H47", "length_angstrom": 1.075}
{"bond": "N23-H48", "length_angstrom": 1.003}
{"bond": "C24-H49", "length_angstrom": 1.092}
{"bond": "C24-H50", "length_angstrom": 1.093}

{"angle": "C1-C2-C3", "value_degrees": 109.0}
{"angle": "C1-C2-C24", "value_degrees": 109.2}
{"angle": "C3-C2-C24", "value_degrees": 111.7}
{"angle": "C2-C3-C4", "value_degrees": 117.8}
{"angle": "C3-C4-C5", "value_degrees": 114.5}
{"angle": "C4-C5-C6", "value_degrees": 109.8}
{"angle": "C4-C5-C11", "value_degrees": 112.1}
{"angle": "C6-C5-C11", "value_degrees": 110.0}
{"angle": "C5-C6-C7", "value_degrees": 113.6}
{"angle": "C5-C6-C17", "value_degrees": 112.8}
{"angle": "C7-C6-C17", "value_degrees": 114.2}
{"angle": "C6-C7-C8", "value_degrees": 112.4}
{"angle": "C6-C7-C9", "value_degrees": 109.7}
{"angle": "C8-C7-C9", "value_degrees": 108.8}

## C[C@@H]1CC[C@@H]2[C@@H]1CCC[C@@H]2[N+](=O)[O-]

{"bond": "C1-C2", "length_angstrom": 1.524}
{"bond": "C2-C3", "length_angstrom": 1.556}
{"bond": "C3-C4", "length_angstrom": 1.541}
{"bond": "C4-C5", "length_angstrom": 1.523}
{"bond": "C5-C6", "length_angstrom": 1.526}
{"bond": "C6-C7", "length_angstrom": 1.519}
{"bond": "C7-C8", "length_angstrom": 1.529}
{"bond": "C8-C9", "length_angstrom": 1.530}
{"bond": "C9-C10", "length_angstrom": 1.529}
{"bond": "C10-N11", "length_angstrom": 1.504}
{"bond": "N11=O12", "length_angstrom": 1.222}
{"bond": "N11-O13", "length_angstrom": 1.223}
{"bond": "C6-C2", "length_angstrom": 1.541}
{"bond": "C10-C5", "length_angstrom": 1.524}
{"bond": "C1-H14", "length_angstrom": 1.090}
{"bond": "C1-H15", "length_angstrom": 1.090}
{"bond": "C1-H16", "length_angstrom": 1.092}
{"bond": "C2-H17", "length_angstrom": 1.091}
{"bond": "C3-H18", "length_angstrom": 1.088}
{"bond": "C3-H19", "length_angstrom": 1.091}
{"bond": "C4-H20", "length_angstrom": 1.092}
{"bond": "C4-H21", "length_angstrom": 1.089}
{"bond": "C5-H22", "length_angstrom": 1.097}
{"bond": "C6-H23", "length_angstrom": 1.095}
{"bond": "C7-H24", "length_angstrom": 1.092}
{"bond": "C7-H25", "length_angstrom": 1.094}
{"bond": "C8-H26", "length_angstrom": 1.091}
{"bond": "C8-H27", "length_angstrom": 1.089}
{"bond": "C9-H28", "length_angstrom": 1.091}
{"bond": "C9-H29", "length_angstrom": 1.093}
{"bond": "C10-H30", "length_angstrom": 1.087}

{"angle": "C1-C2-C3", "value_degrees": 111.4}
{"angle": "C1-C2-C6", "value_degrees": 113.7}
{"angle": "C3-C2-C6", "value_degrees": 104.1}
{"angle": "C2-C3-C4", "value_degrees": 106.9}
{"angle": "C3-C4-C5", "value_degrees": 102.8}
{"angle": "C4-C5-C6", "value_degrees": 102.8}
{"angle": "C4-C5-C10", "value_degrees": 118.9}
{"angle": "C6-C5-C10", "value_degrees": 113.9}
{"angle": "C5-C6-C7", "value_degrees": 111.4}
{"angle": "C5-C6-C2", "value_degrees": 103.1}
{"angle": "C7-C6-C2", "value_degrees": 119.2}
{"angle": "C6-C7-C8", "value_degrees": 109.2}
{"angle": "C7-C8-C9", "value_degrees": 112.0}
{"angle": "C8-C9-C10", "value_degrees": 115.5}

## C[C@@H]1CC[C@@H]2[C@@H]1O[C@@H]1CSC[C@@H](C[C@@H](O)CP(C)C)[C@@H]21

{"bond": "C1-C2", "length_angstrom": 1.521}
{"bond": "C2-C3", "length_angstrom": 1.568}
{"bond": "C3-C4", "length_angstrom": 1.564}
{"bond": "C4-C5", "length_angstrom": 1.516}
{"bond": "C5-C6", "length_angstrom": 1.513}
{"bond": "C6-O7", "length_angstrom": 1.419}
{"bond": "O7-C8", "length_angstrom": 1.445}
{"bond": "C8-C9", "length_angstrom": 1.509}
{"bond": "C9-S10", "length_angstrom": 1.814}
{"bond": "S10-C11", "length_angstrom": 1.813}
{"bond": "C11-C12", "length_angstrom": 1.536}
{"bond": "C12-C13", "length_angstrom": 1.532}
{"bond": "C13-C14", "length_angstrom": 1.518}
{"bond": "C14-O15", "length_angstrom": 1.423}
{"bond": "C14-C16", "length_angstrom": 1.525}
{"bond": "C16-P17", "length_angstrom": 1.845}
{"bond": "P17-C18", "length_angstrom": 1.833}
{"bond": "P17-C19", "length_angstrom": 1.835}
{"bond": "C12-C20", "length_angstrom": 1.526}
{"bond": "C6-C2", "length_angstrom": 1.521}
{"bond": "C20-C8", "length_angstrom": 1.542}
{"bond": "C20-C5", "length_angstrom": 1.515}
{"bond": "C1-H21", "length_angstrom": 1.090}
{"bond": "C1-H22", "length_angstrom": 1.090}
{"bond": "C1-H23", "length_angstrom": 1.089}
{"bond": "C2-H24", "length_angstrom": 1.090}
{"bond": "C3-H25", "length_angstrom": 1.090}
{"bond": "C3-H26", "length_angstrom": 1.089}
{"bond": "C4-H27", "length_angstrom": 1.088}
{"bond": "C4-H28", "length_angstrom": 1.092}
{"bond": "C5-H29", "length_angstrom": 1.095}
{"bond": "C6-H30", "length_angstrom": 1.100}
{"bond": "C8-H31", "length_angstrom": 1.095}
{"bond": "C9-H32", "length_angstrom": 1.089}
{"bond": "C9-H33", "length_angstrom": 1.091}
{"bond": "C11-H34", "length_angstrom": 1.092}
{"bond": "C11-H35", "length_angstrom": 1.088}
{"bond": "C12-H36", "length_angstrom": 1.096}
{"bond": "C13-H37", "length_angstrom": 1.093}
{"bond": "C13-H38", "length_angstrom": 1.093}
{"bond": "C14-H39", "length_angstrom": 1.100}
{"bond": "O15-H40", "length_angstrom": 0.964}
{"bond": "C16-H41", "length_angstrom": 1.094}
{"bond": "C16-H42", "length_angstrom": 1.093}
{"bond": "C18-H43", "length_angstrom": 1.089}
{"bond": "C18-H44", "length_angstrom": 1.091}
{"bond": "C18-H45", "length_angstrom": 1.089}
{"bond": "C19-H46", "length_angstrom": 1.089}
{"bond": "C19-H47", "length_angstrom": 1.091}
{"bond": "C19-H48", "length_angstrom": 1.090}
{"bond": "C20-H49", "length_angstrom": 1.098}

{"angle": "C1-C2-C3", "value_degrees": 113.1}
{"angle": "C1-C2-C6", "value_degrees": 113.6}
{"angle": "C3-C2-C6", "value_degrees": 100.1}
{"angle": "C2-C3-C4", "value_degrees": 107.9}
{"angle": "C3-C4-C5", "value_degrees": 101.4}
{"angle": "C4-C5-C6", "value_degrees": 100.7}
{"angle": "C4-C5-C20", "value_degrees": 130.1}
{"angle": "C6-C5-C20", "value_degrees": 98.6}
{"angle": "C5-C6-O7", "value_degrees": 106.2}
{"angle": "C5-C6-C2", "value_degrees": 104.4}
{"angle": "O7-C6-C2", "value_degrees": 121.8}
{"angle": "C6-O7-C8", "value_degrees": 106.2}
{"angle": "O7-C8-C9", "value_degrees": 112.7}
{"angle": "O7-C8-C20", "value_degrees": 106.7}